# Electron affinities of radicals, computed (gas phase, 298.15 K, machine-learned potential, ±2 kJ/mol)

radical	anion	electron affinity (kJ/mol)
[C]#CC(CC1CC1)C(=O)O	[C-]#CC(CC1CC1)C(=O)O	369
C#C[C](CC1CC1)C(=O)O	C#C[C-](CC1CC1)C(=O)O	203
C#CC(CC1CC1)C([O])=O	C#CC(CC1CC1)C(=O)[O-]	353